# Conformers, calculated (isolated molecules, atoms numbered as in the SMILES, hydrogens last, machine-learned potential, ±0.1 kcal/mol)

## CO[C@@H]1O[C@H]1C(N)=O

conformer: shape | ΔE (kcal/mol)
1: C1-O2-C3-O4 -82°; O4-C5-C6-N7 9°; C5-C6-N7-H14 -174° | 0.00
2: C1-O2-C3-O4 165°; O4-C5-C6-N7 8°; C5-C6-N7-H14 -175° | 1.60
3: C1-O2-C3-O4 -81°; O4-C5-C6-N7 -145°; C5-C6-N7-H14 10° | 3.38
4: C1-O2-C3-O4 172°; O4-C5-C6-N7 -147°; C5-C6-N7-H14 176° | 5.45

## CC(=O)N/C=N/C[N+](=O)[O-]

1: C1-C2-N4-C5 -177°; C2-N4-C5-N6 -178°; C5-N6-C7-N8 101°; N6-C7-N8-O9 139° | 0.00
2: C1-C2-N4-C5 -179°; C2-N4-C5-N6 -178°; C5-N6-C7-N8 98°; N6-C7-N8-O9 136° | 0.25
3: C1-C2-N4-C5 0°; C2-N4-C5-N6 179°; C5-N6-C7-N8 86°; N6-C7-N8-O9 -45° | 1.61

## COC(=O)OB(O)c1cnns1

1: C1-O2-C3-O4 0°; O2-C3-O5-B6 -180°; C3-O5-B6-O7 0°; O5-B6-O7-H16 0°; O5-B6-C8-C9 0°; hydrogen bond O7-H···O4 1.88 Å | 0.00
2: C1-O2-C3-O4 0°; O2-C3-O5-B6 179°; C3-O5-B6-O7 0°; O5-B6-O7-H16 0°; O5-B6-C8-C9 180°; hydrogen bond O7-H···O4 1.88 Å | 0.12
3: C1-O2-C3-O4 0°; O2-C3-O5-B6 -1°; C3-O5-B6-O7 0°; O5-B6-O7-H16 0°; O5-B6-C8-C9 0° | 4.78
4: C1-O2-C3-O4 0°; O2-C3-O5-B6 -163°; C3-O5-B6-O7 -168°; O5-B6-O7-H16 1°; O5-B6-C8-C9 162° | 5.13
5: C1-O2-C3-O4 3°; O2-C3-O5-B6 68°; C3-O5-B6-O7 -167°; O5-B6-O7-H16 3°; O5-B6-C8-C9 24° | 6.89

## N#CCc1ccc(CCl)s1

1: C2-C3-C4-C5 112°; C6-C7-C8-Cl9 101° | 0.00
2: C2-C3-C4-C5 -104°; C6-C7-C8-Cl9 109° | 0.34

## CC(C)(C)N[C@@H](C(=O)O)C(C)(C)C

1: C1-C2-N5-C6 65°; C2-N5-C6-C7 97°; N5-C6-C7-O8 -158°; C6-C7-O9-H25 -8°; N5-C6-C10-C11 -59°; hydrogen bond O9-H···N5 1.88 Å | 0.00
2: C1-C2-N5-C6 -51°; C2-N5-C6-C7 84°; N5-C6-C7-O8 38°; C6-C7-O9-H25 -179°; N5-C6-C10-C11 66° | 0.27
3: C1-C2-N5-C6 -171°; C2-N5-C6-C7 81°; N5-C6-C7-O8 -139°; C6-C7-O9-H25 180°; N5-C6-C10-C11 67° | 1.70
4: C1-C2-N5-C6 72°; C2-N5-C6-C7 88°; N5-C6-C7-O8 31°; C6-C7-O9-H25 -2°; N5-C6-C10-C11 62° | 4.73

## C(=N/c1cnc[nH]1)/c1ccccc1

1: C1-N2-C3-C4 -21°; N2-C1-C8-C9 -50° | 0.00
2: C1-N2-C3-C4 167°; N2-C1-C8-C9 134° | 0.73